Bond lengths and angles (computed, gas phase, atoms numbered as in the SMILES, hydrogens last):

**NC(=O)/C=C/c1cccc(C2CC2)c1**

| bond | length (Å) |
| --- | --- |
| N1-C2 | 1.363 |
| C2=O3 | 1.218 |
| C2-C4 | 1.485 |
| C4=C5 | 1.338 |
| C5-C6 | 1.463 |
| C6:C7 | 1.398 |
| C7:C8 | 1.386 |
| C8:C9 | 1.391 |
| C9:C10 | 1.395 |
| C10-C11 | 1.483 |
| C11-C12 | 1.508 |
| C12-C13 | 1.496 |
| C10:C14 | 1.394 |
| C14:C6 | 1.397 |
| C13-C11 | 1.509 |

| angle | value (degrees) |
| --- | --- |
| N1-C2-O3 | 122.0 |
| N1-C2-C4 | 114.5 |
| O3-C2-C4 | 123.5 |
| C2-C4-C5 | 119.6 |
| C4-C5-C6 | 127.0 |
| C5-C6-C7 | 123.1 |
| C5-C6-C14 | 118.3 |
| C7-C6-C14 | 118.6 |
| C6-C7-C8 | 120.0 |
| C7-C8-C9 | 120.7 |
| C8-C9-C10 | 120.5 |
| C9-C10-C11 | 122.2 |
| C9-C10-C14 | 118.2 |
| C11-C10-C14 | 119.6 |

**C=C[C@H](Cc1ccccc1)O/C=C/NC(C)=O**

| bond | length (Å) |
| --- | --- |
| C1=C2 | 1.331 |
| C2-C3 | 1.498 |
| C3-C4 | 1.527 |
| C4-C5 | 1.503 |
| C5:C6 | 1.394 |
| C6:C7 | 1.390 |
| C7:C8 | 1.391 |
| C8:C9 | 1.391 |
| C9:C10 | 1.390 |
| C3-O11 | 1.427 |
| O11-C12 | 1.359 |
| C12=C13 | 1.335 |
| C13-N14 | 1.403 |
| N14-C15 | 1.364 |
| C15-C16 | 1.508 |
| C15=O17 | 1.218 |
| C10:C5 | 1.395 |

| angle | value (degrees) |
| --- | --- |
| C1-C2-C3 | 123.9 |
| C2-C3-C4 | 111.5 |
| C2-C3-O11 | 110.8 |
| C4-C3-O11 | 105.6 |
| C3-C4-C5 | 112.3 |
| C4-C5-C6 | 121.0 |
| C4-C5-C10 | 120.2 |
| C6-C5-C10 | 118.7 |
| C5-C6-C7 | 120.7 |
| C6-C7-C8 | 120.2 |
| C7-C8-C9 | 119.6 |
| C8-C9-C10 | 120.0 |
| C9-C10-C5 | 120.8 |
| C3-O11-C12 | 117.4 |

**NC[C@H]1CCCC[C@@H]1N**

| bond | length (Å) |
| --- | --- |
| N1-C2 | 1.466 |
| C2-C3 | 1.527 |
| C3-C4 | 1.531 |
| C4-C5 | 1.522 |
| C5-C6 | 1.522 |
| C6-C7 | 1.521 |
| C7-C8 | 1.525 |
| C8-N9 | 1.460 |
| C8-C3 | 1.531 |

| angle | value (degrees) |
| --- | --- |
| N1-C2-C3 | 113.4 |
| C2-C3-C4 | 107.9 |
| C2-C3-C8 | 113.7 |
| C4-C3-C8 | 110.4 |
| C3-C4-C5 | 113.1 |
| C4-C5-C6 | 110.6 |
| C5-C6-C7 | 110.0 |
| C6-C7-C8 | 112.8 |
| C7-C8-N9 | 107.8 |
| C7-C8-C3 | 111.1 |
| N9-C8-C3 | 110.8 |

**O=C(O)c1cncc(Cc2nccc3ncsc23)n1**

| bond | length (Å) |
| --- | --- |
| O1=C2 | 1.199 |
| C2-O3 | 1.336 |
| C2-C4 | 1.501 |
| C4:C5 | 1.388 |
| C5:N6 | 1.334 |
| N6:C7 | 1.331 |
| C7:C8 | 1.398 |
| C8-C9 | 1.503 |
| C9-C10 | 1.507 |
| C10:N11 | 1.327 |
| N11:C12 | 1.348 |
| C12:C13 | 1.381 |
| C13:C14 | 1.395 |
| C14:N15 | 1.383 |
| N15:C16 | 1.293 |
| C16:S17 | 1.737 |
| S17:C18 | 1.729 |
| C8:N19 | 1.332 |
| N19:C4 | 1.334 |
| C18:C10 | 1.400 |
| C18:C14 | 1.403 |

| angle | value (degrees) |
| --- | --- |
| O1-C2-O3 | 123.2 |
| O1-C2-C4 | 123.0 |
| O3-C2-C4 | 113.8 |
| C2-C4-C5 | 121.4 |
| C2-C4-N19 | 116.4 |
| C5-C4-N19 | 122.1 |
| C4-C5-N6 | 121.1 |
| C5-N6-C7 | 116.5 |
| N6-C7-C8 | 122.7 |
| C7-C8-C9 | 122.1 |
| C7-C8-N19 | 120.2 |
| C9-C8-N19 | 117.7 |
| C8-C9-C10 | 109.8 |
| C9-C10-N11 | 117.0 |

**FC(F)[C@@H]1C[C@H](CCCNN[C@H]2CCc3onnc32)C1**

| bond | length (Å) |
| --- | --- |
| F1-C2 | 1.368 |
| C2-F3 | 1.360 |
| C2-C4 | 1.500 |
| C4-C5 | 1.546 |
| C5-C6 | 1.558 |
| C6-C7 | 1.521 |
| C7-C8 | 1.528 |
| C8-C9 | 1.520 |
| C9-N10 | 1.456 |
| N10-N11 | 1.429 |
| N11-C12 | 1.459 |
| C12-C13 | 1.560 |
| C13-C14 | 1.559 |
| C14-C15 | 1.488 |
| C15:O16 | 1.314 |
| O16:N17 | 1.498 |
| N17:N18 | 1.250 |
| N18:C19 | 1.371 |
| C6-C20 | 1.552 |
| C20-C4 | 1.547 |
| C19-C12 | 1.499 |
| C19:C15 | 1.347 |

| angle | value (degrees) |
| --- | --- |
| F1-C2-F3 | 106.4 |
| F1-C2-C4 | 110.5 |
| F3-C2-C4 | 110.1 |
| C2-C4-C5 | 114.1 |
| C2-C4-C20 | 114.8 |
| C5-C4-C20 | 89.8 |
| C4-C5-C6 | 90.2 |
| C5-C6-C7 | 118.1 |
| C5-C6-C20 | 89.2 |
| C7-C6-C20 | 114.0 |
| C6-C7-C8 | 115.3 |
| C7-C8-C9 | 115.4 |
| C8-C9-N10 | 111.4 |
| C9-N10-N11 | 108.4 |

**CC(=O)[C@H]1CC[C@H](N)C[C@H]1C(F)(F)F**

| bond | length (Å) |
| --- | --- |
| C1-C2 | 1.505 |
| C2=O3 | 1.213 |
| C2-C4 | 1.526 |
| C4-C5 | 1.538 |
| C5-C6 | 1.526 |
| C6-C7 | 1.525 |
| C7-N8 | 1.467 |
| C7-C9 | 1.527 |
| C9-C10 | 1.527 |
| C10-C11 | 1.508 |
| C11-F12 | 1.344 |
| C11-F13 | 1.341 |
| C11-F14 | 1.339 |
| C10-C4 | 1.539 |

| angle | value (degrees) |
| --- | --- |
| C1-C2-O3 | 121.8 |
| C1-C2-C4 | 116.1 |
| O3-C2-C4 | 122.1 |
| C2-C4-C5 | 110.8 |
| C2-C4-C10 | 113.9 |
| C5-C4-C10 | 108.5 |
| C4-C5-C6 | 113.1 |
| C5-C6-C7 | 112.3 |
| C6-C7-N8 | 109.3 |
| C6-C7-C9 | 110.7 |
| N8-C7-C9 | 109.0 |
| C7-C9-C10 | 110.6 |
| C9-C10-C11 | 111.6 |
| C9-C10-C4 | 112.6 |